# Calculated enthalpies of homolysis (isolated molecules, 298.15 K, machine-learned potential, ±0.6 kcal/mol)

## Brc1ccc2nc(C3CC3)[nH]c2c1

bond	radicals formed	enthalpy of homolysis (kcal/mol)
C-Br	bromine atom, [Br] + [c]1ccc2nc(C3CC3)[nH]c2c1	82.5
N-H	Brc1ccc2c(c1)[N]C(C1CC1)=N2 + hydrogen atom, [H]	96.2
C-H	Brc1ccc2nc([C]3CC3)[nH]c2c1 + hydrogen atom, [H]	100.5
C-H	Brc1ccc2nc(C3[CH]C3)[nH]c2c1 + hydrogen atom, [H]	109.0
C-H	Brc1[c]cc2nc(C3CC3)[nH]c2c1 + hydrogen atom, [H]	114.2
C-H	Brc1[c]c2[nH]c(C3CC3)nc2cc1 + hydrogen atom, [H]	114.5
C-H	Brc1c[c]c2nc(C3CC3)[nH]c2c1 + hydrogen atom, [H]	114.6
C-C	Brc1ccc2n[c][nH]c2c1 + [CH]1CC1	120.3

## CN1CCC([N+](=O)[O-])C1

bond	radicals formed	enthalpy of homolysis (kcal/mol)
C-N	CN1C[CH]CC1 + O=[N+][O-]	60.7
C-N	methyl radical, [CH3] + O=[N+]([O-])C1CC[N]C1	78.0
C-H	CN1[CH]C([N+](=O)[O-])CC1 + hydrogen atom, [H]	88.6
C-H	CN1[CH]CC([N+](=O)[O-])C1 + hydrogen atom, [H]	91.8
C-H	CN1CC[C]([N+](=O)[O-])C1 + hydrogen atom, [H]	93.3
C-H	[CH2]N1CCC([N+](=O)[O-])C1 + hydrogen atom, [H]	93.6
C-H	CN1C[CH]C([N+](=O)[O-])C1 + hydrogen atom, [H]	98.7

## C=Cc1ncc(C(=O)O)cn1

bond	radicals formed	enthalpy of homolysis (kcal/mol)
C-H	C=Cc1n[c]c(C(=O)O)cn1 + hydrogen atom, [H]	107.2
C-C	C=Cc1nc[c]cn1 + O=[C]O	107.6
C-O	C=Cc1ncc([C]=O)cn1 + hydroxyl radical, [OH]	110.0
O-H	C=Cc1ncc(C([O])=O)cn1 + hydrogen atom, [H]	111.0
C-H	[CH]=Cc1ncc(C(=O)O)cn1 + hydrogen atom, [H]	112.6
C-H	C=[C]c1ncc(C(=O)O)cn1 + hydrogen atom, [H]	112.7
C-C	vinyl radical, [CH]=C + O=C(O)c1cn[c]nc1	115.9

## COC(=O)c1nc(C(C)(C)C)co1

bond	radicals formed	enthalpy of homolysis (kcal/mol)
C-C	COC(=O)c1nc([C](C)C)co1 + methyl radical, [CH3]	77.7
C-O	methyl radical, [CH3] + CC(C)(C)c1coc(C([O])=O)n1	89.0
C-H	[CH2]OC(=O)c1nc(C(C)(C)C)co1 + hydrogen atom, [H]	99.4
C-O	methoxy radical, C[O] + CC(C)(C)c1coc([C]=O)n1	100.3
C-H	[CH2]C(C)(C)c1coc(C(=O)OC)n1 + hydrogen atom, [H]	102.8
C-C	CO[C]=O + CC(C)(C)c1co[c]n1	108.6
C-C	COC(=O)c1n[c]co1 + tert-butyl radical, C[C](C)C	109.3
C-H	COC(=O)c1nc(C(C)(C)C)[c]o1 + hydrogen atom, [H]	121.1

## NCCOC(=O)c1cccc(C(F)(F)F)c1

bond	radicals formed	enthalpy of homolysis (kcal/mol)
C-C	[CH2]N + [CH2]OC(=O)c1cccc(C(F)(F)F)c1	83.1
C-N	amino radical, [NH2] + [CH2]COC(=O)c1cccc(C(F)(F)F)c1	87.4
C-H	N[CH]COC(=O)c1cccc(C(F)(F)F)c1 + hydrogen atom, [H]	91.4
C-O	[CH2]CN + [O]C(=O)c1cccc(C(F)(F)F)c1	91.6
C-H	NC[CH]OC(=O)c1cccc(C(F)(F)F)c1 + hydrogen atom, [H]	98.4
N-H	[NH]CCOC(=O)c1cccc(C(F)(F)F)c1 + hydrogen atom, [H]	101.0
C-O	NCC[O] + O=[C]c1cccc(C(F)(F)F)c1	101.2
C-C	NCCO[C]=O + FC(F)(F)c1c[c]ccc1	107.5
C-C	NCCOC(=O)c1c[c]ccc1 + F[C](F)F	110.3
C-H	NCCOC(=O)c1c[c]cc(C(F)(F)F)c1 + hydrogen atom, [H]	113.6
C-H	NCCOC(=O)c1[c]ccc(C(F)(F)F)c1 + hydrogen atom, [H]	114.2
C-H	NCCOC(=O)c1cc[c]c(C(F)(F)F)c1 + hydrogen atom, [H]	114.3
C-H	NCCOC(=O)c1[c]c(C(F)(F)F)ccc1 + hydrogen atom, [H]	114.9
C-F	NCCOC(=O)c1cccc([C](F)F)c1 + fluorine atom, [F]	119.4

## NC(=O)C1C2CCCC21

bond	radicals formed	enthalpy of homolysis (kcal/mol)
C-H	NC(=O)C1C2[CH]CCC21 + hydrogen atom, [H]	96.4
C-H	NC(=O)C1C2C[CH]CC21 + hydrogen atom, [H]	97.3
C-C	N[C]=O + [CH]1C2CCCC12	97.5
C-N	amino radical, [NH2] + O=[C]C1C2CCCC12	98.4
C-H	NC(=O)[C]1C2CCCC12 + hydrogen atom, [H]	106.8
C-H	NC(=O)C1[C]2CCCC21 + hydrogen atom, [H]	110.4
N-H	[NH]C(=O)C1C2CCCC21 + hydrogen atom, [H]	111.4

## CCCC(=O)c1cccc(Cl)c1

bond	radicals formed	enthalpy of homolysis (kcal/mol)
C-C	ethyl radical, [CH2]C + [CH2]C(=O)c1cccc(Cl)c1	83.7
C-C	[CH2]CC + O=[C]c1cccc(Cl)c1	84.8
C-C	methyl radical, [CH3] + [CH2]CC(=O)c1cccc(Cl)c1	89.7
C-H	CC[CH]C(=O)c1cccc(Cl)c1 + hydrogen atom, [H]	91.9
C-Cl	CCCC(=O)c1c[c]ccc1 + chlorine atom, [Cl]	96.5
C-C	CCC[C]=O + Clc1c[c]ccc1	97.6
C-H	C[CH]CC(=O)c1cccc(Cl)c1 + hydrogen atom, [H]	98.9
C-H	[CH2]CCC(=O)c1cccc(Cl)c1 + hydrogen atom, [H]	101.5
C-H	CCCC(=O)c1[c]ccc(Cl)c1 + hydrogen atom, [H]	112.6
C-H	CCCC(=O)c1c[c]cc(Cl)c1 + hydrogen atom, [H]	112.9
C-H	CCCC(=O)c1[c]c(Cl)ccc1 + hydrogen atom, [H]	113.4
C-H	CCCC(=O)c1cc[c]c(Cl)c1 + hydrogen atom, [H]	114.6

## Fc1cc(Cc2ccccc2)n[nH]1

bond	radicals formed	enthalpy of homolysis (kcal/mol)
C-H	Fc1cc([CH]c2ccccc2)n[nH]1 + hydrogen atom, [H]	83.5
C-C	[CH2]c1cc(F)[nH]n1 + phenyl radical, [c]1ccccc1	92.9
C-C	Fc1c[c]n[nH]1 + benzyl radical, [CH2]c1ccccc1	96.7
N-H	FC1=CC(Cc2ccccc2)=N[N]1 + hydrogen atom, [H]	100.1
C-H	Fc1cc(Cc2c[c]ccc2)n[nH]1 + hydrogen atom, [H]	112.5
C-H	Fc1cc(Cc2cc[c]cc2)n[nH]1 + hydrogen atom, [H]	112.9
C-H	Fc1cc(Cc2[c]cccc2)n[nH]1 + hydrogen atom, [H]	113.1
C-H	Fc1[c]c(Cc2ccccc2)n[nH]1 + hydrogen atom, [H]	122.1
C-F	fluorine atom, [F] + [c]1cc(Cc2ccccc2)n[nH]1	128.0